Computed isomers of C5H8N2O2 (gas phase, 298.15 K, ±0.4 kcal/mol):

isomer: relative enthalpy (kcal/mol)
C[C@@H](CO)c1cnno1: 37.4
OCCn1ccnc1O: 0.0
COc1[nH]ncc1CO: 25.3
OCc1cncn1CO: 3.0
CCCOc1ncon1: 28.0
O/N=C\[C@@H]1C[C@H]1/C=N/O: 88.3